Calculated reaction enthalpies from bond strengths (isolated molecules, 298.15 K, bond dissociation enthalpies in kJ/mol, from a machine-learned potential, ±2 kJ/mol):

CCCCCCS(C)(=O)=O + O → CS(=O)(=O)CCCCO + CC: ΔH 40.7 kJ/mol
  broken: C-C in CCCCCCS(C)(=O)=O 371.5, O-H in O 496.4
  formed: C-O in CS(=O)(=O)CCCCO 404.4, C-H in CC 422.8

CCCCCP(=O)(O)O + O → CCCCO + CP(=O)(O)O: ΔH 43.3 kJ/mol
  broken: C-C in CCCCCP(=O)(O)O 374.4, O-H in O 496.4
  formed: C-O in CCCCO 392.9, C-H in CP(=O)(O)O 434.6

CCCCP(=O)(O)O + ClCl → CCCCl + O=P(O)(O)CCl: ΔH -74.0 kJ/mol
  broken: C-C in CCCCP(=O)(O)O 375.1, Cl-Cl in ClCl 242.0
  formed: C-Cl in CCCCl 356.2, C-Cl in O=P(O)(O)CCl 334.9

CCCCP(=O)(OC)OC + N → COP(=O)(CCCN)OC + C: ΔH 21.8 kJ/mol
  broken: C-C in CCCCP(=O)(OC)OC 376.2, N-H in N 448.6
  formed: C-N in COP(=O)(CCCN)OC 365.0, C-H in C 438.0

CN(C)CCCCC=O + [H][H] → CCC=O + CCN(C)C: ΔH -37.4 kJ/mol
  broken: C-C in CN(C)CCCCC=O 375.6, H-H in [H][H] 435.4
  formed: C-H in CCC=O 425.4, C-H in CCN(C)C 423.0

CN(C)CCCCCc1ccccc1 + F → FCCCc1ccccc1 + CCN(C)C: ΔH 43.2 kJ/mol
  broken: C-C in CN(C)CCCCCc1ccccc1 371.5, F-H in F 570.3
  formed: C-F in FCCCc1ccccc1 475.6, C-H in CCN(C)C 423.0